Calculated conformers of CC[C@@H]1N[C@H]1C1CC1 (isolated molecules, atoms numbered as in the SMILES, hydrogens last, machine-learned potential, ±0.1 kcal/mol)

conformer: shape | ΔE (kcal/mol)
1: C1-C2-C3-N4 161°; N4-C5-C6-C7 -51° | 0.00
2: C1-C2-C3-N4 -78°; N4-C5-C6-C7 -51° | 0.08
3: C1-C2-C3-N4 -80°; N4-C5-C6-C7 59° | 0.73
4: C1-C2-C3-N4 157°; N4-C5-C6-C7 61° | 0.84
5: C1-C2-C3-N4 158°; N4-C5-C6-C7 23° | 1.39